# Electron affinities of radicals (computed, isolated molecules, 298.15 K, ±0.03 eV)

radical: anion | electron affinity (eV)
CC(C)(C)C(C[O])Cc1ccc(F)cc1: CC(C)(C)C(C[O-])Cc1ccc(F)cc1 | 2.279